**Reaction enthalpies from bond strengths (computed, isolated molecules, 298.15 K, bond dissociation enthalpies in kJ/mol, machine-learned potential, ±3 kJ/mol)**

N#CCCC(N)C#N + ClCl -> N#CCCCl + N#CC(N)Cl
Broken: C-C in N#CCCC(N)C#N 314.6, Cl-Cl in ClCl 242.0
Formed: C-Cl in N#CCCCl 351.6, C-Cl in N#CC(N)Cl 276.9
ΔH = 556.6 - 628.5 = -71.9 kJ/mol

N#Cc1ccc(C(N)CCC(=O)O)cc1 + F -> NC(F)CCC(=O)O + N#Cc1ccccc1
Broken: C-C in N#Cc1ccc(C(N)CCC(=O)O)cc1 400.5, F-H in F 570.3
Formed: C-F in NC(F)CCC(=O)O 481.8, C-H in N#Cc1ccccc1 473.4
ΔH = 970.8 - 955.2 = 15.6 kJ/mol

N#Cc1ccc(C(N)Cc2ccccc2)cc1 + BrBr -> Brc1ccccc1 + N#Cc1ccc(C(N)CBr)cc1
Broken: C-C in N#Cc1ccc(C(N)Cc2ccccc2)cc1 438.7, Br-Br in BrBr 192.5
Formed: C-Br in Brc1ccccc1 343.3, C-Br in N#Cc1ccc(C(N)CBr)cc1 303.0
ΔH = 631.2 - 646.3 = -15.1 kJ/mol